Computed bond lengths and angles (isolated molecules, atoms numbered as in the SMILES, hydrogens last)

CO[C@](O)(Br)Cc1ccc(Cl)cc1:

| bond | length (Å) |
| --- | --- |
| C1-O2 | 1.422 |
| O2-C3 | 1.362 |
| C3-O4 | 1.382 |
| C3-Br5 | 2.028 |
| C3-C6 | 1.518 |
| C6-C7 | 1.502 |
| C7:C8 | 1.394 |
| C8:C9 | 1.389 |
| C9:C10 | 1.388 |
| C10-Cl11 | 1.733 |
| C10:C12 | 1.387 |
| C12:C13 | 1.390 |
| C13:C7 | 1.393 |
| C1-H14 | 1.090 |
| C1-H15 | 1.084 |
| C1-H16 | 1.089 |
| O4-H17 | 0.961 |
| C6-H18 | 1.092 |
| C6-H19 | 1.087 |
| C8-H20 | 1.081 |
| C9-H21 | 1.080 |
| C12-H22 | 1.080 |
| C13-H23 | 1.082 |

| angle | value (degrees) |
| --- | --- |
| C1-O2-C3 | 116.5 |
| O2-C3-O4 | 114.3 |
| O2-C3-Br5 | 109.2 |
| O2-C3-C6 | 109.2 |
| O4-C3-Br5 | 106.6 |
| O4-C3-C6 | 108.5 |
| Br5-C3-C6 | 108.9 |
| C3-C6-C7 | 115.2 |
| C6-C7-C8 | 121.0 |
| C6-C7-C13 | 120.3 |
| C8-C7-C13 | 118.7 |
| C7-C8-C9 | 121.0 |
| C8-C9-C10 | 119.1 |
| C9-C10-Cl11 | 119.4 |

CO[C@](O)(CN(C)C)C1CCC1:

| bond | length (Å) |
| --- | --- |
| C1-O2 | 1.416 |
| O2-C3 | 1.420 |
| C3-O4 | 1.397 |
| C3-C5 | 1.533 |
| C5-N6 | 1.460 |
| N6-C7 | 1.454 |
| N6-C8 | 1.458 |
| C3-C9 | 1.521 |
| C9-C10 | 1.551 |
| C10-C11 | 1.542 |
| C11-C12 | 1.543 |
| C12-C9 | 1.547 |
| C1-H13 | 1.087 |
| C1-H14 | 1.090 |
| C1-H15 | 1.091 |
| O4-H16 | 0.972 |
| C5-H17 | 1.089 |
| C5-H18 | 1.096 |
| C7-H19 | 1.089 |
| C7-H20 | 1.088 |
| C7-H21 | 1.100 |
| C8-H22 | 1.085 |
| C8-H23 | 1.089 |
| C8-H24 | 1.100 |
| C9-H25 | 1.092 |
| C10-H26 | 1.087 |
| C10-H27 | 1.088 |
| C11-H28 | 1.087 |
| C11-H29 | 1.089 |
| C12-H30 | 1.090 |
| C12-H31 | 1.088 |

| angle | value (degrees) |
| --- | --- |
| C1-O2-C3 | 115.1 |
| O2-C3-O4 | 111.1 |
| O2-C3-C5 | 105.3 |
| O2-C3-C9 | 112.0 |
| O4-C3-C5 | 108.7 |
| O4-C3-C9 | 108.7 |
| C5-C3-C9 | 110.9 |
| C3-C5-N6 | 110.9 |
| C5-N6-C7 | 111.5 |
| C5-N6-C8 | 112.2 |
| C7-N6-C8 | 109.9 |
| C3-C9-C10 | 120.2 |
| C3-C9-C12 | 117.6 |
| C10-C9-C12 | 87.8 |

C=C[C@H]1CCCN[C@H]2[C@H]1CCN[C@H]2C:

| bond | length (Å) |
| --- | --- |
| C1=C2 | 1.333 |
| C2-C3 | 1.501 |
| C3-C4 | 1.538 |
| C4-C5 | 1.527 |
| C5-C6 | 1.540 |
| C6-N7 | 1.455 |
| N7-C8 | 1.459 |
| C8-C9 | 1.536 |
| C9-C10 | 1.529 |
| C10-C11 | 1.517 |
| C11-N12 | 1.458 |
| N12-C13 | 1.463 |
| C13-C14 | 1.530 |
| C9-C3 | 1.542 |
| C13-C8 | 1.537 |
| C1-H15 | 1.081 |
| C1-H16 | 1.083 |
| C2-H17 | 1.085 |
| C3-H18 | 1.095 |
| C4-H19 | 1.092 |
| C4-H20 | 1.094 |
| C5-H21 | 1.092 |
| C5-H22 | 1.092 |
| C6-H23 | 1.091 |
| C6-H24 | 1.091 |
| N7-H25 | 1.012 |
| C8-H26 | 1.094 |
| C9-H27 | 1.098 |
| C10-H28 | 1.093 |
| C10-H29 | 1.092 |
| C11-H30 | 1.090 |
| C11-H31 | 1.100 |
| N12-H32 | 1.012 |
| C13-H33 | 1.091 |
| C14-H34 | 1.089 |
| C14-H35 | 1.090 |
| C14-H36 | 1.091 |

| angle | value (degrees) |
| --- | --- |
| C1-C2-C3 | 124.0 |
| C2-C3-C4 | 111.9 |
| C2-C3-C9 | 113.7 |
| C4-C3-C9 | 112.5 |
| C3-C4-C5 | 116.9 |
| C4-C5-C6 | 115.8 |
| C5-C6-N7 | 117.3 |
| C6-N7-C8 | 115.5 |
| N7-C8-C9 | 116.5 |
| N7-C8-C13 | 108.8 |
| C9-C8-C13 | 111.0 |
| C8-C9-C10 | 109.5 |
| C8-C9-C3 | 115.5 |
| C10-C9-C3 | 110.8 |

C=C[C@H]1CCCN[C@H]2[C@H]1CCN[C@@H]2C:

| bond | length (Å) |
| --- | --- |
| C1=C2 | 1.332 |
| C2-C3 | 1.505 |
| C3-C4 | 1.541 |
| C4-C5 | 1.528 |
| C5-C6 | 1.535 |
| C6-N7 | 1.453 |
| N7-C8 | 1.461 |
| C8-C9 | 1.540 |
| C9-C10 | 1.530 |
| C10-C11 | 1.515 |
| C11-N12 | 1.454 |
| N12-C13 | 1.456 |
| C13-C14 | 1.516 |
| C9-C3 | 1.543 |
| C13-C8 | 1.535 |
| C1-H15 | 1.083 |
| C1-H16 | 1.081 |
| C2-H17 | 1.085 |
| C3-H18 | 1.095 |
| C4-H19 | 1.091 |
| C4-H20 | 1.095 |
| C5-H21 | 1.092 |
| C5-H22 | 1.091 |
| C6-H23 | 1.091 |
| C6-H24 | 1.092 |
| N7-H25 | 1.011 |
| C8-H26 | 1.096 |
| C9-H27 | 1.100 |
| C10-H28 | 1.091 |
| C10-H29 | 1.093 |
| C11-H30 | 1.090 |
| C11-H31 | 1.102 |
| N12-H32 | 1.011 |
| C13-H33 | 1.105 |
| C14-H34 | 1.091 |
| C14-H35 | 1.091 |
| C14-H36 | 1.087 |

| angle | value (degrees) |
| --- | --- |
| C1-C2-C3 | 124.0 |
| C2-C3-C4 | 110.2 |
| C2-C3-C9 | 112.0 |
| C4-C3-C9 | 115.4 |
| C3-C4-C5 | 114.9 |
| C4-C5-C6 | 113.6 |
| C5-C6-N7 | 116.5 |
| C6-N7-C8 | 117.2 |
| N7-C8-C9 | 111.9 |
| N7-C8-C13 | 107.4 |
| C9-C8-C13 | 111.4 |
| C8-C9-C10 | 112.5 |
| C8-C9-C3 | 115.0 |
| C10-C9-C3 | 109.8 |

C=C[C@H]1CCCN[C@H]2[C@@H]1CCN[C@H]2C:

| bond | length (Å) |
| --- | --- |
| C1=C2 | 1.332 |
| C2-C3 | 1.500 |
| C3-C4 | 1.538 |
| C4-C5 | 1.530 |
| C5-C6 | 1.527 |
| C6-N7 | 1.458 |
| N7-C8 | 1.463 |
| C8-C9 | 1.533 |
| C9-C10 | 1.529 |
| C10-C11 | 1.524 |
| C11-N12 | 1.458 |
| N12-C13 | 1.459 |
| C13-C14 | 1.516 |
| C9-C3 | 1.546 |
| C13-C8 | 1.539 |
| C1-H15 | 1.080 |
| C1-H16 | 1.083 |
| C2-H17 | 1.087 |
| C3-H18 | 1.096 |
| C4-H19 | 1.092 |
| C4-H20 | 1.094 |
| C5-H21 | 1.093 |
| C5-H22 | 1.095 |
| C6-H23 | 1.092 |
| C6-H24 | 1.092 |
| N7-H25 | 1.012 |
| C8-H26 | 1.093 |
| C9-H27 | 1.098 |
| C10-H28 | 1.097 |
| C10-H29 | 1.093 |
| C11-H30 | 1.094 |
| C11-H31 | 1.090 |
| N12-H32 | 1.015 |
| C13-H33 | 1.097 |
| C14-H34 | 1.088 |
| C14-H35 | 1.091 |
| C14-H36 | 1.089 |

| angle | value (degrees) |
| --- | --- |
| C1-C2-C3 | 125.0 |
| C2-C3-C4 | 110.4 |
| C2-C3-C9 | 109.0 |
| C4-C3-C9 | 115.2 |
| C3-C4-C5 | 113.4 |
| C4-C5-C6 | 116.0 |
| C5-C6-N7 | 116.5 |
| C6-N7-C8 | 113.4 |
| N7-C8-C9 | 113.9 |
| N7-C8-C13 | 111.3 |
| C9-C8-C13 | 109.6 |
| C8-C9-C10 | 110.2 |
| C8-C9-C3 | 114.6 |
| C10-C9-C3 | 110.0 |

CN(CS[C@H]1CC[C@]2(C(=O)O)CCCC[C@H]2C1)CS(N)(=O)=O:

| bond | length (Å) |
| --- | --- |
| C1-N2 | 1.453 |
| N2-C3 | 1.449 |
| C3-S4 | 1.807 |
| S4-C5 | 1.815 |
| C5-C6 | 1.526 |
| C6-C7 | 1.527 |
| C7-C8 | 1.536 |
| C8-C9 | 1.526 |
| C9=O10 | 1.206 |
| C9-O11 | 1.350 |
| C8-C12 | 1.538 |
| C12-C13 | 1.525 |
| C13-C14 | 1.526 |
| C14-C15 | 1.526 |
| C15-C16 | 1.527 |
| C16-C17 | 1.527 |
| N2-C18 | 1.432 |
| C18-S19 | 1.794 |
| S19-N20 | 1.647 |
| S19=O21 | 1.429 |
| S19=O22 | 1.430 |
| C17-C5 | 1.523 |
| C16-C8 | 1.541 |
| C1-H23 | 1.087 |
| C1-H24 | 1.099 |
| C1-H25 | 1.087 |
| C3-H26 | 1.098 |
| C3-H27 | 1.088 |
| C5-H28 | 1.093 |
| C6-H29 | 1.095 |
| C6-H30 | 1.091 |
| C7-H31 | 1.090 |
| C7-H32 | 1.093 |
| O11-H33 | 0.967 |
| C12-H34 | 1.094 |
| C12-H35 | 1.091 |
| C13-H36 | 1.095 |
| C13-H37 | 1.091 |
| C14-H38 | 1.091 |
| C14-H39 | 1.094 |
| C15-H40 | 1.092 |
| C15-H41 | 1.090 |
| C16-H42 | 1.098 |
| C17-H43 | 1.091 |
| C17-H44 | 1.091 |
| C18-H45 | 1.095 |
| C18-H46 | 1.089 |
| N20-H47 | 1.010 |
| N20-H48 | 1.010 |

| angle | value (degrees) |
| --- | --- |
| C1-N2-C3 | 114.0 |
| C1-N2-C18 | 114.0 |
| C3-N2-C18 | 115.2 |
| N2-C3-S4 | 112.9 |
| C3-S4-C5 | 99.6 |
| S4-C5-C6 | 108.1 |
| S4-C5-C17 | 113.2 |
| C6-C5-C17 | 111.2 |
| C5-C6-C7 | 110.4 |
| C6-C7-C8 | 112.0 |
| C7-C8-C9 | 106.4 |
| C7-C8-C12 | 110.1 |
| C7-C8-C16 | 108.4 |
| C9-C8-C12 | 106.2 |